**Geometry (calculated, isolated molecules, Å, at the energy minimum)**

COC/C=C/C=N/CF, C6H10FNO:

19
C6H10FNO
H 0.9087 1.3377 1.4072
H 0.9674 -1.0619 -0.5826
C 1.3422 0.6806 0.6533
C -0.7233 -0.6290 0.6080
C -2.7053 -0.5902 -1.5751
F 2.6732 2.7194 1.6495
N 2.5212 0.8545 0.2014
H -2.2282 -1.2189 -2.3336
H 4.2110 1.5427 1.1379
H -2.1155 0.3217 -1.4568
O -2.8416 -1.2884 -0.3552
C -1.6000 -1.7482 0.1410
H -1.8460 -2.4036 0.9762
H 3.5516 2.5923 -0.1454
C 3.3015 1.9373 0.6878
H -1.1529 0.0404 1.3466
H -1.0780 -2.3394 -0.6206
H -3.7066 -0.3304 -1.9041
C 0.5205 -0.4166 0.1643

Rotational constants (GHz): 4.847, 0.491, 0.487

COC/C=C/C=N\CF, C6H10FNO:

19
C6H10FNO
F -0.7385 2.7383 -0.9396
H 1.2190 -1.9356 1.4905
H 1.1827 -1.7284 -1.0253
H 0.4677 3.6554 -2.2440
H -1.3469 -2.1935 2.9288
C -0.7589 -1.2743 3.0087
C 0.2887 -1.6650 0.9710
H 1.2069 -0.1683 -2.6711
H -0.2769 -2.5976 0.8333
C 0.6513 0.5802 -2.1061
C 0.6152 -1.0840 -0.3609
O -0.4519 -0.7535 1.7366
C -0.2219 2.8126 -2.2337
H -0.3024 0.7882 -0.1153
H 0.1509 -1.4877 3.5779
H -1.0646 3.0166 -2.8930
C 0.2598 0.1406 -0.7653
H -1.3404 -0.5217 3.5320
N 0.4601 1.6778 -2.7247

Rotational constants (GHz): 3.237, 0.694, 0.578

COC/C=C\C=N\CF, C6H10FNO:

19
C6H10FNO
H 1.5374 -1.2561 1.4314
H 0.5212 1.0971 -0.3372
H 3.6541 2.0981 -0.6043
F 1.9346 2.2710 -1.6175
H -2.1877 -0.3859 -1.4804
H -2.1334 0.5164 1.9316
C 0.7681 -0.5977 1.0489
H -3.2222 -1.7947 -1.1581
C -0.5017 -0.7565 1.4492
C 1.2379 0.4135 0.1107
O -2.7130 -0.7502 0.4903
H -1.4282 0.8587 0.3496
N 2.4797 0.4730 -0.1774
C 2.9328 1.4518 -1.1018
C -2.3743 -1.2208 -0.7975
C -1.6938 0.0585 1.0459
H -1.4884 -1.8600 -0.7751
H -0.7257 -1.5642 2.1366
H 3.4028 0.9481 -1.9449

Rotational constants (GHz): 2.997, 0.672, 0.602